Bonds broken and formed (computed, gas phase, 298.15 K, bond dissociation enthalpies in kcal/mol, machine-learned potential, ±0.6 kcal/mol):

O=CCNc1cccc(Cc2ccccc2)c1 + Cl (hydrogen chloride) -> Clc1cccc(Cc2ccccc2)c1 + NCC=O
Broken: C-N in O=CCNc1cccc(Cc2ccccc2)c1 101.6, Cl-H in Cl (hydrogen chloride) 103.0
Formed: C-Cl in Clc1cccc(Cc2ccccc2)c1 96.9, N-H in NCC=O 100.8
ΔH = 204.6 - 197.7 = 6.9 kcal/mol

CSc1cccc(C(=O)OCC=O)c1 + C (methane) -> COCC=O + CSc1cccc(C=O)c1
Broken: O-C in CSc1cccc(C(=O)OCC=O)c1 100.0, C-H in C (methane) 104.7
Formed: O-C in COCC=O 84.0, C-H in CSc1cccc(C=O)c1 91.1
ΔH = 204.7 - 175.1 = 29.6 kcal/mol

CSc1cnccc1C(C)(C)C + [H][H] (hydrogen) -> C (methane) + CSc1cnccc1C(C)C
Broken: C-C in CSc1cnccc1C(C)(C)C 76.0, H-H in [H][H] (hydrogen) 104.1
Formed: C-H in C (methane) 104.7, C-H in CSc1cnccc1C(C)C 89.8
ΔH = 180.1 - 194.5 = -14.4 kcal/mol

CC(C)C=Cc1ccccc1 + C (methane) -> Cc1ccccc1 (toluene) + C=CC(C)C
Broken: C-C in CC(C)C=Cc1ccccc1 116.4, C-H in C (methane) 104.7
Formed: C-C in Cc1ccccc1 (toluene) 103.0, C-H in C=CC(C)C 111.0
ΔH = 221.1 - 214.0 = 7.1 kcal/mol

COC(=O)CCC(C)S(C)(=O)=O + O (water) -> COC(=O)CCO + CCS(C)(=O)=O
Broken: C-C in COC(=O)CCC(C)S(C)(=O)=O 91.0, O-H in O (water) 118.6
Formed: C-O in COC(=O)CCO 96.4, C-H in CCS(C)(=O)=O 100.5
ΔH = 209.6 - 196.9 = 12.7 kcal/mol